Calculated enthalpies of isomers (gas phase, 298.15 K)

**C10H11ClO2 (±0.2 kcal/mol)**

| isomer | ΔH relative to the lowest isomer listed (kcal/mol) |
| --- | --- |
| COc1ccc(/C=C/[C@@H](O)Cl)cc1 | 0.0 |
| COc1ccc(/C=C\[C@@H](O)Cl)cc1 | 1.4 |

**C6H12O2 (±0.18 kcal/mol)**

| isomer | ΔH relative to the lowest isomer listed (kcal/mol) |
| --- | --- |
| OCC[C@@H]1C[C@H]1CO | 0.0 |
| OCC[C@@H]1C[C@@H]1CO | 0.7 |

**C5H11FN2O (±0.4 kcal/mol)**

| isomer | ΔH relative to the lowest isomer listed (kcal/mol) |
| --- | --- |
| CCCNC(=O)[C@@H](N)F | 0.0 |
| CC(=O)NC[C@@H](F)CN | 0.1 |
| CC(=O)NC[C@@H](N)CF | 2.9 |
| CN(C)[C@@H](F)CC(N)=O | 4.1 |
| CC(=O)N[C@@H](CN)CF | 4.4 |
| CN(C)CC(=O)NCF | 13.5 |
| NCCN(C=O)CCF | 15.2 |
| CN(C)CNC(=O)CF | 16.7 |
| ON[C@@H]1CC[C@@H](F)CN1 | 46.8 |
| CN(C)C/C(CF)=N\O | 64.6 |
| OCN1CCN(F)CC1 | 66.3 |
| NC[C@@H]1CN(F)CCO1 | 66.6 |

**C12H9F3O (±0.3 kcal/mol)**

| isomer | ΔH relative to the lowest isomer listed (kcal/mol) |
| --- | --- |
| C=C/C=C(/C(=O)C(F)F)c1ccc(F)cc1 | 0.0 |
| C=C/C=C(\C(=O)C(F)F)c1ccc(F)cc1 | 3.1 |